A distorted molecule: calculated positions (Å) and forces (eV/Å, ±0.009); atoms in the order of the SMILES, hydrogens last

# C=C[C@H](Br)N/C=C\[S@](C)=O

Energy above the relaxed shape: 6.868 eV

Positions:
C1 -0.494 -0.272 3.079
C2 0.052 0.712 2.844
C3 0.491 1.156 1.213
Br4 -0.759 2.573 0.562
N5 0.529 0.155 0.272
C6 1.338 0.143 -0.762
C7 1.077 -0.742 -1.843
S8 -0.118 -1.758 -2.156
C9 -1.449 -0.405 -2.716
O10 -0.676 -2.104 -0.761
H11 -0.795 -0.468 3.843
H12 -0.167 -1.345 2.475
H13 -0.003 1.644 3.406
H14 1.487 1.614 1.378
H15 -0.226 -0.845 0.405
H16 2.262 0.756 -0.667
H17 1.938 -0.463 -2.568
H18 -0.847 -0.127 -3.625
H19 -2.229 -1.096 -2.720
H20 -1.286 0.192 -1.862

Forces:
C1 0.944 -14.196 -12.014
C2 6.683 16.227 -7.766
C3 1.000 -0.221 3.432
Br4 0.145 0.039 0.520
N5 -3.547 -3.779 2.930
C6 -0.333 -2.141 -2.076
C7 7.271 5.655 0.446
S8 -3.937 -1.053 1.178
C9 4.307 -1.629 -0.914
O10 0.299 -0.341 -0.605
H11 -6.533 -3.986 15.377
H12 -1.556 3.013 0.953
H13 0.111 -0.249 0.056
H14 -0.625 0.199 -0.636
H15 2.379 3.284 -1.370
H16 -0.832 -0.351 -0.585
H17 -1.737 -1.488 0.480
H18 -1.690 0.220 0.589
H19 -1.856 -0.240 -0.583
H20 -0.494 1.037 0.588